Computed conformers (isolated molecules, atoms numbered as in the SMILES, hydrogens last, from a machine-learned potential, ±0.4 kJ/mol):

O[C@H]1OCC[C@@H]2CCN[C@H]21:

conformer	shape	energy above the lowest (kJ/mol)
1	H11-O1-C2-O3 66°; O1 on C2 axial; C7 on C6 equatorial; N9 on C10 equatorial	0.00
2	H11-O1-C2-O3 67°; O1 on C2 axial; C7 on C6 equatorial; N9 on C10 equatorial	9.74
3	H11-O1-C2-O3 48°; hydrogen bond N9-H···O1 2.20 Å	27.10

C#COC(=O)[C@]1(S)CC[C@H]1C(C)=O:

conformer	shape	energy above the lowest (kJ/mol)
1	C2-O3-C4-O5 2°; O3-C4-C6-S7 73°; C4-C6-S7-H15 -67°; C9-C10-C11-C12 174°	0.00
2	C2-O3-C4-O5 2°; O3-C4-C6-S7 67°; C4-C6-S7-H15 74°; C9-C10-C11-C12 -45°	1.41
3	C2-O3-C4-O5 -2°; O3-C4-C6-S7 -69°; C4-C6-S7-H15 49°; C9-C10-C11-C12 -168°	1.51
4	C2-O3-C4-O5 -2°; O3-C4-C6-S7 -77°; C4-C6-S7-H15 75°; C9-C10-C11-C12 -48°	2.46
5	C2-O3-C4-O5 -3°; O3-C4-C6-S7 -87°; C4-C6-S7-H15 -62°; C9-C10-C11-C12 178°	3.39

COC(=O)[C@H]1CCC(=O)[C@H](C2CC2)C1:

conformer	shape	energy above the lowest (kJ/mol)
1	C1-O2-C3-O4 0°; O2-C3-C5-C6 -60°; C8-C10-C11-C12 80°	0.00
2	C1-O2-C3-O4 0°; O2-C3-C5-C6 -176°; C8-C10-C11-C12 34°	1.78
3	C1-O2-C3-O4 0°; O2-C3-C5-C6 -55°; C8-C10-C11-C12 157°	4.31
4	C1-O2-C3-O4 0°; O2-C3-C5-C6 72°; C8-C10-C11-C12 90°	7.16